Electron affinities of radicals (calculated, gas phase, 298.15 K, ±0.018 eV):

radical: anion; electron affinity (eV)
[NH]C=C=O: [NH-]C=C=O; 0.965
[NH]CC=C=O: [NH-]CC=C=O; 1.241
N#C[CH]C=C=O: N#C[CH-]C=C=O; 1.483
[CH2]C(=O)OC=C=O: [CH2-]C(=O)OC=C=O; 2.202